## Geometry and vibrations (computed, isolated molecules, Å, at the energy minimum)

### C=C[C@@H]1CC[C@@H](C(=O)O)CC1, C9H14O2

25
C9H14O2
C 2.3196 1.4980 2.6326
C 2.0784 1.0922 1.3869
C 0.7952 0.4803 0.9208
C 1.0220 -0.9402 0.3966
C -0.2694 -1.5689 -0.1124
C -0.9026 -0.7064 -1.1952
C -2.1958 -1.3005 -1.6846
O -2.8261 -2.1717 -1.1440
O -2.6125 -0.7159 -2.8307
C -1.1499 0.7181 -0.6813
C 0.1434 1.3380 -0.1667
H 3.2683 1.9330 2.9112
H 1.5689 1.4031 3.4065
H 2.8539 1.2008 0.6335
H 0.1087 0.4262 1.7731
H 1.4544 -1.5561 1.1859
H 1.7577 -0.9017 -0.4140
H -0.0829 -2.5723 -0.4957
H -0.9811 -1.6771 0.7088
H -0.2327 -0.6398 -2.0580
H -3.4550 -1.1316 -3.0528
H -1.5786 1.3302 -1.4743
H -1.8822 0.6742 0.1305
H -0.0497 2.3391 0.2211
H 0.8479 1.4491 -0.9978

Frequencies (harmonic, cm-1): 34, 63, 76, 169, 183, 231, 265, 275, 334, 376, 456, 474, 499, 519, 595, 654, 679, 745, 801, 806, 884, 915, 934, 935, 966, 988, 1021, 1023, 1055, 1076, 1110, 1121, 1143, 1176, 1203, 1245, 1262, 1278, 1306, 1319, 1321, 1328, 1337, 1371, 1378, 1380, 1398, 1429, 1465, 1487, 1493, 1498, 1508, 1693, 1812, 3007, 3012, 3021, 3025, 3036, 3048, 3079, 3082, 3094, 3097, 3128, 3144, 3235, 3771
Zero-point energy: 5.943 eV
Entropy at 298.15 K (vibrations below 60 cm^-1 counted as 60): 429.4 J/(mol K)
Rotational constants (GHz): 3.034, 0.530, 0.485

### C=C[C@@H]1CC[C@H](CC)CC1, C10H18

28
C10H18
C 2.6209 2.0398 -2.2757
C 1.9812 1.6437 -1.1763
C 0.8089 0.7153 -1.1522
C -0.4270 1.4065 -0.5683
C -1.6194 0.4567 -0.4948
C -1.3123 -0.8132 0.3030
C -1.1867 -0.5217 1.8003
C -1.0402 -1.7726 2.6566
C -0.0732 -1.4906 -0.2896
C 1.1280 -0.5522 -0.3534
H 3.4636 2.7141 -2.2265
H 2.3146 1.6967 -3.2556
H 2.3163 2.0077 -0.2086
H 0.5803 0.4200 -2.1827
H -0.6773 2.2768 -1.1771
H -0.1828 1.7833 0.4290
H -1.9017 0.1727 -1.5130
H -2.4803 0.9691 -0.0597
H -2.1582 -1.4983 0.1850
H -0.3440 0.1457 1.9897
H -2.0808 0.0240 2.1128
H -0.0989 -2.2855 2.4637
H -1.8492 -2.4765 2.4567
H -1.0664 -1.5252 3.7170
H 0.1800 -2.3893 0.2741
H -0.3126 -1.8198 -1.3050
H 1.9802 -1.0619 -0.8059
H 1.4370 -0.2652 0.6564

Frequencies (harmonic, cm-1): 51, 75, 88, 186, 200, 243, 268, 304, 345, 363, 407, 444, 483, 501, 628, 674, 754, 796, 820, 832, 918, 926, 932, 951, 958, 1010, 1020, 1021, 1042, 1066, 1082, 1097, 1108, 1140, 1189, 1204, 1210, 1260, 1287, 1298, 1313, 1323, 1327, 1334, 1367, 1376, 1384, 1388, 1395, 1413, 1416, 1464, 1484, 1489, 1496, 1501, 1506, 1510, 1520, 1692, 3004, 3006, 3018, 3022, 3026, 3028, 3031, 3036, 3064, 3070, 3074, 3079, 3080, 3109, 3116, 3126, 3143, 3233
Zero-point energy: 7.076 eV
Entropy at 298.15 K (vibrations below 60 cm^-1 counted as 60): 421.5 J/(mol K)
Rotational constants (GHz): 2.693, 0.720, 0.671

### C=C[C@@H]1CC[C@H](CO)CC1, C9H16O

26
C9H16O
C -0.8499 1.7535 -3.2305
C -0.5480 0.7360 -2.4254
C -0.3314 0.8422 -0.9493
C 1.0843 0.3982 -0.5689
C 1.3142 0.4573 0.9383
C 0.2796 -0.3507 1.7236
C 0.4743 -1.8478 1.5615
O 1.7588 -2.1820 2.0748
C -1.1350 0.0708 1.3229
C -1.3648 0.0092 -0.1853
H -0.9593 2.7589 -2.8444
H -0.9928 1.6104 -4.2917
H -0.4440 -0.2605 -2.8473
H -0.4528 1.8913 -0.6557
H 1.8129 1.0284 -1.0812
H 1.2447 -0.6204 -0.9361
H 2.3154 0.1045 1.1834
H 1.2524 1.5004 1.2614
H 0.4184 -0.1429 2.7878
H -0.3096 -2.3726 2.1170
H 0.3985 -2.1443 0.5118
H 1.8802 -3.1288 1.9951
H -1.8729 -0.5467 1.8403
H -1.2956 1.0988 1.6584
H -1.3089 -1.0263 -0.5348
H -2.3686 0.3631 -0.4258

Frequencies (harmonic, cm-1): 61, 75, 102, 188, 208, 251, 267, 289, 339, 358, 422, 441, 494, 510, 630, 674, 795, 804, 830, 917, 932, 950, 952, 970, 989, 1021, 1021, 1063, 1083, 1096, 1111, 1126, 1163, 1193, 1212, 1238, 1259, 1281, 1294, 1316, 1327, 1330, 1354, 1369, 1377, 1387, 1393, 1406, 1460, 1465, 1486, 1493, 1496, 1506, 1531, 1693, 3002, 3005, 3019, 3021, 3022, 3027, 3038, 3053, 3066, 3074, 3078, 3097, 3124, 3143, 3233, 3859
Zero-point energy: 6.439 eV
Entropy at 298.15 K (vibrations below 60 cm^-1 counted as 60): 418.5 J/(mol K)
Rotational constants (GHz): 2.768, 0.717, 0.667

### C=C[C@@H]1CC[C@@H](CO)CC1, C9H16O

26
C9H16O
C -3.3600 1.2000 -1.6580
C -2.6949 0.6564 -0.6394
C -1.2127 0.4621 -0.5901
C -0.8552 -1.0213 -0.4658
C 0.6508 -1.2346 -0.3744
C 1.2586 -0.4542 0.7866
C 2.7593 -0.6355 0.8555
O 3.0420 -2.0121 1.0747
C 0.9078 1.0257 0.6697
C -0.5984 1.2407 0.5760
H -2.8409 1.5449 -2.5431
H -4.4342 1.3136 -1.6359
H -3.2460 0.3193 0.2346
H -0.7831 0.8433 -1.5234
H -1.3353 -1.4223 0.4334
H -1.2674 -1.5698 -1.3142
H 1.1205 -0.8956 -1.3049
H 0.8828 -2.2936 -0.2686
H 0.8370 -0.8404 1.7214
H 3.1677 -0.0261 1.6679
H 3.2086 -0.2956 -0.0848
H 3.9924 -2.1236 1.1122
H 1.3860 1.4341 -0.2275
H 1.3111 1.5772 1.5220
H -1.0698 0.9049 1.5057
H -0.8267 2.3024 0.4704

Frequencies (harmonic, cm-1): 66, 76, 120, 176, 216, 230, 250, 274, 310, 355, 430, 455, 475, 500, 573, 679, 794, 802, 862, 913, 932, 950, 955, 994, 1000, 1021, 1038, 1068, 1078, 1095, 1121, 1135, 1169, 1198, 1231, 1244, 1266, 1278, 1291, 1320, 1323, 1328, 1335, 1348, 1375, 1392, 1396, 1411, 1458, 1465, 1486, 1491, 1496, 1506, 1524, 1692, 2988, 3003, 3005, 3006, 3014, 3016, 3022, 3035, 3064, 3074, 3077, 3098, 3127, 3142, 3233, 3862
Zero-point energy: 6.431 eV
Entropy at 298.15 K (vibrations below 60 cm^-1 counted as 60): 419.3 J/(mol K)
Rotational constants (GHz): 3.612, 0.627, 0.566

### C=C[C@@H]1CC[C@@H](NC(C)=O)CC1, C10H17NO

29
C10H17NO
C 3.0278 0.4193 -3.3748
C 1.8690 -0.0455 -2.9106
C 1.3802 0.1203 -1.5065
C 1.1983 -1.2415 -0.8296
C 0.6563 -1.1056 0.5890
C -0.6498 -0.3269 0.6011
N -1.1456 -0.2175 1.9609
C -2.4542 0.0262 2.2302
C -2.8034 0.1929 3.6892
O -3.2955 0.1076 1.3509
C -0.4691 1.0404 -0.0500
C 0.0615 0.8981 -1.4714
H 3.7082 0.9660 -2.7344
H 3.3254 0.2689 -4.4023
H 1.2082 -0.5886 -3.5809
H 2.1303 0.6877 -0.9439
H 0.5013 -1.8391 -1.4258
H 2.1477 -1.7783 -0.8209
H 0.5047 -2.0895 1.0360
H 1.3905 -0.5758 1.2071
H -1.4070 -0.8774 0.0379
H -0.4856 -0.2124 2.7176
H -3.6737 -0.4193 3.9088
H -1.9891 -0.0788 4.3578
H -3.0744 1.2324 3.8634
H -1.4233 1.5667 -0.0422
H 0.2372 1.6216 0.5519
H -0.6766 0.3682 -2.0824
H 0.2006 1.8796 -1.9260

Frequencies (harmonic, cm-1): 42, 52, 56, 70, 92, 141, 231, 249, 255, 271, 355, 359, 389, 426, 463, 474, 496, 566, 624, 666, 682, 800, 808, 890, 914, 934, 944, 962, 992, 998, 1018, 1022, 1046, 1059, 1076, 1104, 1120, 1158, 1179, 1200, 1246, 1254, 1278, 1287, 1316, 1324, 1329, 1338, 1354, 1376, 1391, 1396, 1403, 1417, 1465, 1479, 1486, 1492, 1495, 1497, 1507, 1547, 1693, 1742, 3003, 3006, 3015, 3020, 3025, 3054, 3056, 3076, 3080, 3083, 3097, 3129, 3136, 3144, 3152, 3234, 3646
Zero-point energy: 7.021 eV
Entropy at 298.15 K (vibrations below 60 cm^-1 counted as 60): 474.3 J/(mol K)
Rotational constants (GHz): 2.893, 0.387, 0.365